**Calculated heats of reaction (gas phase, 298.15 K, from a machine-learned potential, ±0.5 kcal/mol)**

reaction	type	ΔH (kcal/mol)
FC=C(F)F + hydrogen chloride (Cl) -> FC(F)C(F)Cl	reverse of the loss of hydrogen chloride	-23.1
FC(Cl)C(F)(F)Cl + hydrogen chloride (Cl) -> FC(F)C(F)Cl + chlorine (ClCl)	reverse of the chlorination of a saturated carbon	28.3
FC(F)C(F)(Cl)Cl + hydrogen chloride (Cl) -> FC(F)C(F)Cl + chlorine (ClCl)	reverse of the chlorination of a saturated carbon	26.0
CC(F)F + FCCl -> FC(F)C(F)Cl + methane (C)	reverse of the exchange of groups with methane	1.4
OC(F)C(F)F + hydrogen chloride (Cl) -> FC(F)C(F)Cl + water (O)	reverse of the exchange of chlorine for hydroxyl	6.0
CC(F)Cl + FCF -> FC(F)C(F)Cl + methane (C)	reverse of the exchange of groups with methane	0.1